# Enthalpies of isomers of C7H14O2, calculated (gas phase, 298.15 K, ±0.4 kcal/mol)

isomer	enthalpy above the lowest of these (kcal/mol)
CCCC(=O)OC(C)C	0.0
CC(C)[C@H]1CO[C@H](O)C1	14.3
CC(C)C(=O)CCCO	14.4
CC[C@H]1COCC[C@@H]1O	20.8
C[C@H](CC=O)CCCO	21.0
CC[C@H]1C[C@@H](CO)CO1	22.8
CC(=O)COCC(C)C	23.6
C=C(C)[C@](O)(CC)OC	29.5
CC[C@H](O)[C@H](O)C1CC1	33.9
COC[C@H]1CC[C@@H]1CO	44.9
C=CCOCOCCC	46.4
CC(C)(C)/C=C/COO	85.9